Bond strengths (calculated, gas phase, 298.15 K, machine-learned potential, ±0.4 kcal/mol)

**OB(O)CC=S**

bond  radicals formed      bond dissociation enthalpy (kcal/mol)
B-O   [OH] + O[B]CC=S      148.6
C-B   O[B]O + [CH2]C=S     86.9
C-C   [CH2]B(O)O + [CH]=S  83.7
O-H   [O]B(O)CC=S + [H]    115.3
C-H   OB(O)[CH]C=S + [H]   79.4
C-H   OB(O)C[C]=S + [H]    91.1

**OC(=S)CCl**

bond  radicals formed     bond dissociation enthalpy (kcal/mol)
C-O   [OH] + S=[C]CCl     103.7
C-C   O[C]=S + [CH2]Cl    85.9
C-Cl  [CH2]C(O)=S + [Cl]  68.5
O-H   [O]C(=S)CCl + [H]   82.8
C-H   OC(=S)[CH]Cl + [H]  83.7

**OC(=S)Cc1ccccc1**

bond  radicals formed           bond dissociation enthalpy (kcal/mol)
C-O   [OH] + S=[C]Cc1ccccc1     105.0
C-C   O[C]=S + [CH2]c1ccccc1    79.0
C-C   [CH2]C(O)=S + [c]1ccccc1  90.6
O-H   [O]C(=S)Cc1ccccc1 + [H]   83.1
C-H   OC(=S)[CH]c1ccccc1 + [H]  86.6
C-H   OC(=S)Cc1[c]cccc1 + [H]   113.3
C-H   OC(=S)Cc1c[c]ccc1 + [H]   112.8
C-H   OC(=S)Cc1cc[c]cc1 + [H]   112.9